Bond dissociation enthalpies of CCC1CCSC1 (computed, isolated molecules, 298.15 K, machine-learned potential, ±0.4 kcal/mol):

| bond | radicals formed | bond dissociation enthalpy (kcal/mol) |
| --- | --- | --- |
| C-C | [CH2]C + [CH]1CCSC1 | 87.2 |
| C-C | [CH3] + [CH2]C1CCSC1 | 89.5 |
| C-H | CCC1C[CH]SC1 + [H] | 91.2 |
| C-H | CCC1[CH]SCC1 + [H] | 91.3 |
| C-H | CC[C]1CCSC1 + [H] | 97.0 |
| C-H | CCC1[CH]CSC1 + [H] | 98.6 |
| C-H | C[CH]C1CCSC1 + [H] | 98.7 |
| C-H | [CH2]CC1CCSC1 + [H] | 101.3 |